## Effects of one substituent (computed, gas phase, 298.15 K, machine-learned potential, ±0.5 kcal/mol)

### Bond dissociation enthalpy

substituent      molecule                        product                                 bond dissociation enthalpy (kcal/mol)
methoxy          COc1cccc(NC(=O)CF)c1            COc1cc[c]c(NC(=O)CF)c1 + [H]            114.4
methylthio       CSc1cccc(NC(=O)CF)c1            CSc1cc[c]c(NC(=O)CF)c1 + [H]            114.1
nitro            O=C(CF)Nc1cccc([N+](=O)[O-])c1  O=C(CF)Nc1[c]ccc([N+](=O)[O-])c1 + [H]  114.0
trifluoromethyl  O=C(CF)Nc1cccc(C(F)(F)F)c1      O=C(CF)Nc1[c]ccc(C(F)(F)F)c1 + [H]      113.8
bromo            O=C(CF)Nc1cccc(Br)c1            O=C(CF)Nc1[c]ccc(Br)c1 + [H]            114.0
tert-butyl       CC(C)(C)c1cccc(NC(=O)CF)c1      CC(C)(C)c1cc[c]c(NC(=O)CF)c1 + [H]      113.5
ethyl            CCc1cccc(NC(=O)CF)c1            CCc1cc[c]c(NC(=O)CF)c1 + [H]            113.5
phenyl           O=C(CF)Nc1cccc(-c2ccccc2)c1     O=C(CF)Nc1[c]ccc(-c2ccccc2)c1 + [H]     113.6
hydroxymethyl    O=C(CF)Nc1cccc(CO)c1            O=C(CF)Nc1[c]ccc(CO)c1 + [H]            113.6
fluoro           O=C(CF)Nc1cccc(F)c1             O=C(CF)Nc1[c]ccc(F)c1 + [H]             114.3
aminomethyl      NCc1cccc(NC(=O)CF)c1            NCc1cc[c]c(NC(=O)CF)c1 + [H]            113.7
methoxycarbonyl  COC(=O)c1cccc(NC(=O)CF)c1       COC(=O)c1cc[c]c(NC(=O)CF)c1 + [H]       113.7
amino            Nc1cccc(NC(=O)CF)c1             Nc1cc[c]c(NC(=O)CF)c1 + [H]             114.4
vinyl            C=Cc1cccc(NC(=O)CF)c1           C=Cc1cc[c]c(NC(=O)CF)c1 + [H]           113.6
benzyl           O=C(CF)Nc1cccc(Cc2ccccc2)c1     O=C(CF)Nc1[c]ccc(Cc2ccccc2)c1 + [H]     113.6
hydroxy          O=C(CF)Nc1cccc(O)c1             O=C(CF)Nc1[c]ccc(O)c1 + [H]             114.4
cyano            N#Cc1cccc(NC(=O)CF)c1           N#Cc1cc[c]c(NC(=O)CF)c1 + [H]           113.8
isopropyl        CC(C)c1cccc(NC(=O)CF)c1         CC(C)c1cc[c]c(NC(=O)CF)c1 + [H]         113.5
chloro           O=C(CF)Nc1cccc(Cl)c1            O=C(CF)Nc1[c]ccc(Cl)c1 + [H]            114.0
cyclopropyl      O=C(CF)Nc1cccc(C2CC2)c1         O=C(CF)Nc1[c]ccc(C2CC2)c1 + [H]         113.2
acetyl           CC(=O)c1cccc(NC(=O)CF)c1        CC(=O)c1cc[c]c(NC(=O)CF)c1 + [H]        113.5
methylsulfonyl   CS(=O)(=O)c1cccc(NC(=O)CF)c1    CS(=O)(=O)c1cc[c]c(NC(=O)CF)c1 + [H]    113.7
carbamoyl        NC(=O)c1cccc(NC(=O)CF)c1        NC(=O)c1cc[c]c(NC(=O)CF)c1 + [H]        113.5
H                O=C(CF)Nc1ccccc1                O=C(CF)Nc1[c]cccc1 + [H]                113.2
formyl           O=Cc1cccc(NC(=O)CF)c1           O=Cc1cc[c]c(NC(=O)CF)c1 + [H]           113.7
carboxy          O=C(CF)Nc1cccc(C(=O)O)c1        O=C(CF)Nc1[c]ccc(C(=O)O)c1 + [H]        113.7
acetoxy          CC(=O)Oc1cccc(NC(=O)CF)c1       CC(=O)Oc1cc[c]c(NC(=O)CF)c1 + [H]       114.0
dimethylamino    CN(C)c1cccc(NC(=O)CF)c1         CN(C)c1cc[c]c(NC(=O)CF)c1 + [H]         114.5
mercapto         O=C(CF)Nc1cccc(S)c1             O=C(CF)Nc1[c]ccc(S)c1 + [H]             114.0
methyl           Cc1cccc(NC(=O)CF)c1             Cc1cc[c]c(NC(=O)CF)c1 + [H]             113.6
acetamido        CC(=O)Nc1cccc(NC(=O)CF)c1       CC(=O)Nc1cc[c]c(NC(=O)CF)c1 + [H]       114.0
ethynyl          C#Cc1cccc(NC(=O)CF)c1           C#Cc1cc[c]c(NC(=O)CF)c1 + [H]           113.8

substituent      molecule                          product                                    bond dissociation enthalpy (kcal/mol)
cyano            CC(=O)C1CCN(C#N)C(=O)C1           CC(=O)C1C[CH]N(C#N)C(=O)C1 + [H]           94.1
mercapto         CC(=O)C1CCN(S)C(=O)C1             CC(=O)C1C[CH]N(S)C(=O)C1 + [H]             91.9
dimethylamino    CC(=O)C1CCN(N(C)C)C(=O)C1         CC(=O)C1C[CH]N(N(C)C)C(=O)C1 + [H]         91.1
carbamoyl        CC(=O)C1CCN(C(N)=O)C(=O)C1        CC(=O)C1C[CH]N(C(N)=O)C(=O)C1 + [H]        93.7
acetoxy          CC(=O)ON1CCC(C(C)=O)CC1=O         CC(=O)ON1[CH]CC(C(C)=O)CC1=O + [H]         93.5
methoxycarbonyl  COC(=O)N1CCC(C(C)=O)CC1=O         COC(=O)N1[CH]CC(C(C)=O)CC1=O + [H]         94.5
hydroxymethyl    CC(=O)C1CCN(CO)C(=O)C1            CC(=O)C1C[CH]N(CO)C(=O)C1 + [H]            91.6
methyl           CC(=O)C1CCN(C)C(=O)C1             CC(=O)C1C[CH]N(C)C(=O)C1 + [H]             91.0
trifluoromethyl  CC(=O)C1CCN(C(F)(F)F)C(=O)C1      CC(=O)C1C[CH]N(C(F)(F)F)C(=O)C1 + [H]      93.6
methylsulfonyl   CC(=O)C1CCN(S(C)(=O)=O)C(=O)C1    CC(=O)C1C[CH]N(S(C)(=O)=O)C(=O)C1 + [H]    93.8
aminomethyl      CC(=O)C1CCN(CN)C(=O)C1            CC(=O)C1C[CH]N(CN)C(=O)C1 + [H]            90.3
H                CC(=O)C1CCNC(=O)C1                CC(=O)C1C[CH]NC(=O)C1 + [H]                91.1
methylthio       CSN1CCC(C(C)=O)CC1=O              CSN1[CH]CC(C(C)=O)CC1=O + [H]              92.3
phenyl           CC(=O)C1CCN(c2ccccc2)C(=O)C1      CC(=O)C1C[CH]N(c2ccccc2)C(=O)C1 + [H]      90.6
isopropyl        CC(=O)C1CCN(C(C)C)C(=O)C1         CC(=O)C1C[CH]N(C(C)C)C(=O)C1 + [H]         90.5
benzyl           CC(=O)C1CCN(Cc2ccccc2)C(=O)C1     CC(=O)C1C[CH]N(Cc2ccccc2)C(=O)C1 + [H]     91.4
bromo            CC(=O)C1CCN(Br)C(=O)C1            CC(=O)C1C[CH]N(Br)C(=O)C1 + [H]            92.7
tert-butyl       CC(=O)C1CCN(C(C)(C)C)C(=O)C1      CC(=O)C1C[CH]N(C(C)(C)C)C(=O)C1 + [H]      90.0
cyclopropyl      CC(=O)C1CCN(C2CC2)C(=O)C1         CC(=O)C1C[CH]N(C2CC2)C(=O)C1 + [H]         91.3
hydroxy          CC(=O)C1CCN(O)C(=O)C1             CC(=O)C1C[CH]N(O)C(=O)C1 + [H]             91.4
nitro            CC(=O)C1CCN([N+](=O)[O-])C(=O)C1  CC(=O)C1C[CH]N([N+](=O)[O-])C(=O)C1 + [H]  95.3
acetyl           CC(=O)C1CCN(C(C)=O)C(=O)C1        CC(=O)C1C[CH]N(C(C)=O)C(=O)C1 + [H]        94.0
chloro           CC(=O)C1CCN(Cl)C(=O)C1            CC(=O)C1C[CH]N(Cl)C(=O)C1 + [H]            93.2
methoxy          CON1CCC(C(C)=O)CC1=O              CON1[CH]CC(C(C)=O)CC1=O + [H]              92.3
vinyl            C=CN1CCC(C(C)=O)CC1=O             C=CN1[CH]CC(C(C)=O)CC1=O + [H]             92.9
amino            CC(=O)C1CCN(N)C(=O)C1             CC(=O)C1C[CH]N(N)C(=O)C1 + [H]             91.6
formyl           CC(=O)C1CCN(C=O)C(=O)C1           CC(=O)C1C[CH]N(C=O)C(=O)C1 + [H]           93.4
ethyl            CCN1CCC(C(C)=O)CC1=O              CCN1[CH]CC(C(C)=O)CC1=O + [H]              90.4
ethynyl          C#CN1CCC(C(C)=O)CC1=O             C#CN1[CH]CC(C(C)=O)CC1=O + [H]             93.2
carboxy          CC(=O)C1CCN(C(=O)O)C(=O)C1        CC(=O)C1C[CH]N(C(=O)O)C(=O)C1 + [H]        94.3
acetamido        CC(=O)NN1CCC(C(C)=O)CC1=O         CC(=O)NN1[CH]CC(C(C)=O)CC1=O + [H]         93.2
fluoro           CC(=O)C1CCN(F)C(=O)C1             CC(=O)C1C[CH]N(F)C(=O)C1 + [H]             94.5

### Loss of hydrogen from the alcohol

substituent                molecule                        product                                   reaction enthalpy (kcal/mol)
H                          CC([SiH3])CO                    CC([SiH3])C=O + [H][H]                    14.6
methoxy                    COCC([SiH3])CO                  COCC([SiH3])C=O + [H][H]                  16.6
2-oxopropyl                CC(=O)CCC([SiH3])CO             CC(=O)CCC([SiH3])C=O + [H][H]             15.7
hydroxy                    OCC([SiH3])CO                   O=CC([SiH3])CO + [H][H]                   15.0
aminomethyl                NCCC([SiH3])CO                  NCCC([SiH3])C=O + [H][H]                  15.0
4-(trifluoromethyl)phenyl  OCC([SiH3])Cc1ccc(C(F)(F)F)cc1  O=CC([SiH3])Cc1ccc(C(F)(F)F)cc1 + [H][H]  15.4
bromo                      OCC([SiH3])CBr                  O=CC([SiH3])CBr + [H][H]                  17.1
methylsulfonyl             CS(=O)(=O)CC([SiH3])CO          CS(=O)(=O)CC([SiH3])C=O + [H][H]          16.7
propynyl                   CC#CCC([SiH3])CO                CC#CCC([SiH3])C=O + [H][H]                15.4